# Geometry (computed, isolated molecules, Å, at the energy minimum)

22
C7H11BO3
H 1.6910 -1.8297 -0.3358
O 0.3410 0.4800 -1.6857
C 0.4650 -0.7265 -1.6518
H 2.3618 -0.3460 1.4140
H 0.1555 1.8013 -0.3501
H 0.0301 -2.3802 -0.3829
H -0.4504 -2.1558 -2.9305
H -1.7003 -1.3007 1.1837
C 0.3483 -0.6516 0.8620
C -1.6372 0.7939 1.3519
H -0.8625 3.9811 1.9449
H -2.6906 0.7968 1.6154
O -1.3112 3.1518 2.1249
H 0.4866 -0.9059 -3.7790
O -0.0350 2.5212 0.2683
C 0.4576 -1.5519 -2.9077
B -0.9340 2.1929 1.2270
C 0.6542 -1.4827 -0.3491
C -1.0794 -0.4087 1.1437
H 1.3025 -2.2399 -2.9160
C 1.3194 -0.1643 1.6386
H 1.0876 0.4249 2.5143
SMILES: C=C(/C=C\B(O)O)CC(C)=O

21
C6H10BNO3
H 1.9260 2.0222 -1.9414
H 0.5995 0.6179 -0.8463
C -0.4658 -1.5790 -0.3419
C 1.4935 2.8587 -1.3957
H 0.6951 3.2906 -1.9983
O -1.5319 -3.6172 0.6708
H -0.0708 2.0476 2.5118
H -0.0222 -1.1233 -1.2243
H -0.8534 0.4299 3.0120
H -0.5003 -3.3394 -2.3098
N 0.4795 1.1566 -0.0090
B -0.9770 -3.0450 -0.4322
O -0.8977 -3.7994 -1.5717
O 0.8559 3.2245 0.8782
H -1.8106 -4.5192 0.5015
H -1.0214 -1.3628 1.6553
C -0.5686 -0.8755 0.7999
H 2.2489 3.6203 -1.2333
C 0.9265 2.4523 -0.0556
C -0.1428 0.4987 1.0595
C -0.3622 1.0415 2.2705
SMILES: C=C(/C=C/B(O)O)NC(C)=O

18
C5H6BF3O3
C 1.6164 -0.7831 -0.7631
H -0.3936 -2.1604 -1.7508
H 0.0964 0.6949 -3.3620
C 0.1518 0.3262 2.4514
F -1.6741 2.1502 1.0609
H 2.5648 -1.2319 -1.0435
H -0.7146 0.7873 2.8921
H 2.2356 -0.7854 1.2566
F -2.5663 0.2151 1.3284
O 0.7422 0.6468 -2.6530
C -1.8366 0.9567 0.4956
B 0.6004 -0.4921 -1.9280
F -2.5162 1.1140 -0.6243
H 0.9693 0.0457 3.0957
O -0.3475 -1.3946 -2.3224
O -0.6669 0.3701 0.1736
C 1.4569 -0.5387 0.5464
C 0.2820 0.0793 1.1463
SMILES: C=C(/C=C\B(O)O)OC(F)(F)F

16
C4H6BNO4
C -0.2783 0.2776 0.2126
H -0.6825 2.6390 1.4485
B -1.2646 -1.7362 -0.9372
O -1.1090 -2.8989 -1.6361
N 2.1303 0.9961 0.5300
C -0.0631 -0.8638 -0.4613
H 0.9567 -1.1694 -0.6587
H 1.1135 3.1133 1.5891
H -1.3026 0.5728 0.4122
C 0.6866 1.2565 0.6923
H -0.1941 -3.1275 -1.7982
O 2.5129 -0.1558 0.6769
H -3.1883 -1.9353 -0.9855
O 2.8537 1.9481 0.2829
O -2.5294 -1.3256 -0.6474
C 0.3583 2.4092 1.2800
SMILES: C=C(/C=C/B(O)O)[N+](=O)[O-]